**Bond dissociation enthalpy by substituent, calculated (isolated molecules, 298.15 K, ±0.02 eV)**

substituent	molecule	product	bond dissociation enthalpy (eV)
silyl	COc1ccc([SiH3])cc1	COc1c[c]c([SiH3])cc1 + [H]	4.818
methoxycarbonyl	COC(=O)c1ccc(OC)cc1	COC(=O)c1[c]cc(OC)cc1 + [H]	4.921
oxiranyl	COc1ccc(C2CO2)cc1 ((4-methoxyphenyl)oxirane)	COc1c[c]c(C2CO2)cc1 + [H]	4.921
trifluoromethyl	COc1ccc(C(F)(F)F)cc1	COc1c[c]c(C(F)(F)F)cc1 + [H]	4.938
chloro	COc1ccc(Cl)cc1	COc1c[c]c(Cl)cc1 + [H]	4.951